## Computed bonds broken and formed (gas phase, 298.15 K, bond dissociation enthalpies in kJ/mol, ±2 kJ/mol)

CCN1CCOC(OC(C)=O)C1 + hydrogen, [H][H] -> CCN1CCOC(O)C1 + acetaldehyde, CC=O
Broken: O-C in CCN1CCOC(OC(C)=O)C1 400, H-H in hydrogen, [H][H] 435
Formed: O-H in CCN1CCOC(O)C1 439, C-H in acetaldehyde, CC=O 373
ΔH = 835 - 812 = 23 kJ/mol

CN(C)C1CN(N)CCO1 + chlorine, ClCl -> hydrogen chloride, Cl + CN(CCl)C1CN(N)CCO1
Broken: H-C in CN(C)C1CN(N)CCO1 393, Cl-Cl in chlorine, ClCl 242
Formed: H-Cl in hydrogen chloride, Cl 431, C-Cl in CN(CCl)C1CN(N)CCO1 327
ΔH = 635 - 758 = -123 kJ/mol